# Electron affinities of radicals, calculated (isolated molecules, 298.15 K, ±2 kJ/mol)

{"radical": "COc1ccc(C([O])=O)nn1", "anion": "COc1ccc(C(=O)[O-])nn1", "electron_affinity_kj_per_mol": 361.5}